Computed conformers (gas phase, atoms numbered as in the SMILES, hydrogens last, ±0.004 eV)

**Cc1ccc([C@@H](CC(C)C)N=O)cc1**

| conformer | shape | ΔE (eV) |
| --- | --- | --- |
| 1 | C4-C5-C6-C7 -58°; C5-C6-C7-C8 -57°; C6-C7-C8-C9 -61°; C5-C6-N11-O12 128° | 0.000 |
| 2 | C4-C5-C6-C7 120°; C5-C6-C7-C8 -179°; C6-C7-C8-C9 -175°; C5-C6-N11-O12 119° | 0.020 |
| 3 | C4-C5-C6-C7 -60°; C5-C6-C7-C8 -60°; C6-C7-C8-C9 -61°; C5-C6-N11-O12 -116° | 0.037 |
| 4 | C4-C5-C6-C7 132°; C5-C6-C7-C8 -78°; C6-C7-C8-C9 -170°; C5-C6-N11-O12 116° | 0.064 |
| 5 | C4-C5-C6-C7 -65°; C5-C6-C7-C8 -174°; C6-C7-C8-C9 -177°; C5-C6-N11-O12 -105° | 0.067 |

**O[C@@](C(F)F)([C@]1(Cl)CCCOC1)[C@@]1(OC(F)(F)F)CCSCN1**

| conformer | shape | ΔE (eV) |
| --- | --- | --- |
| 1 | H24-O1-C2-C3 47°; O1-C2-C3-F4 -28°; O1-C2-C6-Cl7 -161°; O1-C2-C13-O14 67°; C2-C13-O14-C15 144°; C2 on C6 equatorial; Cl7 on C6 axial; C2 on C13 equatorial; O14 on C13 axial | 0.000 |
| 2 | H24-O1-C2-C3 -151°; O1-C2-C3-F4 -67°; O1-C2-C6-Cl7 45°; O1-C2-C13-O14 172°; C2-C13-O14-C15 -122° | 0.146 |
| 3 | H24-O1-C2-C3 -152°; O1-C2-C3-F4 163°; O1-C2-C6-Cl7 45°; O1-C2-C13-O14 175°; C2-C13-O14-C15 -118° | 0.188 |
| 4 | H24-O1-C2-C3 138°; O1-C2-C3-F4 78°; O1-C2-C6-Cl7 -164°; O1-C2-C13-O14 76°; C2-C13-O14-C15 -75°; hydrogen bond O1-H···N23 1.95 Å | 0.261 |
| 5 | H24-O1-C2-C3 129°; O1-C2-C3-F4 68°; O1-C2-C6-Cl7 78°; O1-C2-C13-O14 70°; C2-C13-O14-C15 126°; hydrogen bond O1-H···N23 1.90 Å | 0.273 |

**O=N[C@@H](CCF)c1ccc(F)cc1**

| conformer | shape | ΔE (eV) |
| --- | --- | --- |
| 1 | O1-N2-C3-C4 112°; N2-C3-C4-C5 179°; C3-C4-C5-F6 59°; N2-C3-C7-C8 127° | 0.000 |
| 2 | O1-N2-C3-C4 117°; N2-C3-C4-C5 -73°; C3-C4-C5-F6 -64°; N2-C3-C7-C8 -59° | 0.027 |
| 3 | O1-N2-C3-C4 115°; N2-C3-C4-C5 180°; C3-C4-C5-F6 178°; N2-C3-C7-C8 118° | 0.050 |
| 4 | O1-N2-C3-C4 122°; N2-C3-C4-C5 -68°; C3-C4-C5-F6 -179°; N2-C3-C7-C8 -61° | 0.060 |
| 5 | O1-N2-C3-C4 118°; N2-C3-C4-C5 -170°; C3-C4-C5-F6 -67°; N2-C3-C7-C8 119° | 0.091 |

**O[C@@H]([C@@H]1CCCc2cnccc21)n1cccn1**

| conformer | shape | ΔE (eV) |
| --- | --- | --- |
| 1 | H18-O1-C2-C3 -77°; O1-C2-C3-C4 -54°; O1-C2-N13-C14 125° | 0.000 |
| 2 | H18-O1-C2-C3 176°; O1-C2-C3-C4 -170°; O1-C2-N13-C14 -54° | 0.052 |
| 3 | H18-O1-C2-C3 178°; O1-C2-C3-C4 -54°; O1-C2-N13-C14 -54° | 0.088 |
| 4 | H18-O1-C2-C3 177°; O1-C2-C3-C4 -169°; O1-C2-N13-C14 -50° | 0.088 |
| 5 | H18-O1-C2-C3 57°; O1-C2-C3-C4 67°; O1-C2-N13-C14 -14° | 0.130 |

**C[Si](C)(C)C/N=C\S(C)(=O)=O**

| conformer | shape | ΔE (eV) |
| --- | --- | --- |
| 1 | C1-Si2-C5-N6 70°; Si2-C5-N6-C7 107°; N6-C7-S8-C9 75° | 0.000 |
| 2 | C1-Si2-C5-N6 -71°; Si2-C5-N6-C7 -109°; N6-C7-S8-C9 176° | 0.033 |

**CC[C@@H]1C(=O)N[C@H]1N(C)C**

| conformer | shape | ΔE (eV) |
| --- | --- | --- |
| 1 | C1-C2-C3-C4 172°; N6-C7-N8-C9 47° | 0.000 |
| 2 | C1-C2-C3-C4 173°; N6-C7-N8-C9 -175° | 0.002 |
| 3 | C1-C2-C3-C4 -74°; N6-C7-N8-C9 -177° | 0.006 |
| 4 | C1-C2-C3-C4 -73°; N6-C7-N8-C9 -66° | 0.024 |
| 5 | C1-C2-C3-C4 175°; N6-C7-N8-C9 174° | 0.030 |